Calculated electron affinities of radicals (gas phase, 298.15 K, machine-learned potential, ±2 kJ/mol)

radical             anion                electron affinity (kJ/mol)
[CH2]C(=O)CC#CCBr   [CH2-]C(=O)CC#CCBr   206.3
CC(=O)CC#C[CH]C#N   CC(=O)CC#C[CH-]C#N   211.5
[CH2]C(=O)CC#CCC#N  [CH2-]C(=O)CC#CCC#N  214.3
CC(=O)[CH]C#CCC#N   CC(=O)[CH-]C#CCC#N   236.3